## Bond lengths and angles (calculated, isolated molecules, atoms numbered as in the SMILES, hydrogens last)

### COc1c(O)cc(N)c(NN)c1OC

| bond | length (Å) |
| --- | --- |
| C1-O2 | 1.431 |
| O2-C3 | 1.379 |
| C3:C4 | 1.392 |
| C4-O5 | 1.358 |
| C4:C6 | 1.388 |
| C6:C7 | 1.391 |
| C7-N8 | 1.397 |
| C7:C9 | 1.403 |
| C9-N10 | 1.419 |
| N10-N11 | 1.442 |
| C9:C12 | 1.394 |
| C12-O13 | 1.373 |
| O13-C14 | 1.428 |
| C12:C3 | 1.395 |

| angle | value (degrees) |
| --- | --- |
| C1-O2-C3 | 112.9 |
| O2-C3-C4 | 117.7 |
| O2-C3-C12 | 122.9 |
| C4-C3-C12 | 119.3 |
| C3-C4-O5 | 119.7 |
| C3-C4-C6 | 120.8 |
| O5-C4-C6 | 119.5 |
| C4-C6-C7 | 119.8 |
| C6-C7-N8 | 121.9 |
| C6-C7-C9 | 120.1 |
| N8-C7-C9 | 118.0 |
| C7-C9-N10 | 118.5 |
| C7-C9-C12 | 119.4 |
| N10-C9-C12 | 122.1 |

### COc1c(O)ccc(CCO)c1C(/C=N/O)=N/O

| bond | length (Å) |
| --- | --- |
| C1-O2 | 1.433 |
| O2-C3 | 1.378 |
| C3:C4 | 1.394 |
| C4-O5 | 1.358 |
| C4:C6 | 1.386 |
| C6:C7 | 1.390 |
| C7:C8 | 1.396 |
| C8-C9 | 1.505 |
| C9-C10 | 1.527 |
| C10-O11 | 1.418 |
| C8:C12 | 1.401 |
| C12-C13 | 1.488 |
| C13-C14 | 1.461 |
| C14=N15 | 1.280 |
| N15-O16 | 1.387 |
| C13=N17 | 1.286 |
| N17-O18 | 1.401 |
| C12:C3 | 1.390 |

| angle | value (degrees) |
| --- | --- |
| C1-O2-C3 | 112.4 |
| O2-C3-C4 | 117.5 |
| O2-C3-C12 | 121.4 |
| C4-C3-C12 | 121.0 |
| C3-C4-O5 | 120.2 |
| C3-C4-C6 | 119.5 |
| O5-C4-C6 | 120.4 |
| C4-C6-C7 | 119.4 |
| C6-C7-C8 | 121.9 |
| C7-C8-C9 | 120.2 |
| C7-C8-C12 | 118.1 |
| C9-C8-C12 | 121.6 |
| C8-C9-C10 | 112.1 |
| C9-C10-O11 | 112.3 |

### COc1c(O)ccc(CCO)c1C(/C=N\O)=N/O

| bond | length (Å) |
| --- | --- |
| C1-O2 | 1.434 |
| O2-C3 | 1.382 |
| C3:C4 | 1.391 |
| C4-O5 | 1.357 |
| C4:C6 | 1.388 |
| C6:C7 | 1.388 |
| C7:C8 | 1.396 |
| C8-C9 | 1.504 |
| C9-C10 | 1.525 |
| C10-O11 | 1.419 |
| C8:C12 | 1.401 |
| C12-C13 | 1.486 |
| C13-C14 | 1.487 |
| C14=N15 | 1.275 |
| N15-O16 | 1.396 |
| C13=N17 | 1.280 |
| N17-O18 | 1.395 |
| C12:C3 | 1.395 |

| angle | value (degrees) |
| --- | --- |
| C1-O2-C3 | 112.3 |
| O2-C3-C4 | 117.4 |
| O2-C3-C12 | 121.3 |
| C4-C3-C12 | 121.3 |
| C3-C4-O5 | 120.4 |
| C3-C4-C6 | 119.3 |
| O5-C4-C6 | 120.3 |
| C4-C6-C7 | 119.4 |
| C6-C7-C8 | 122.2 |
| C7-C8-C9 | 119.8 |
| C7-C8-C12 | 118.0 |
| C9-C8-C12 | 122.2 |
| C8-C9-C10 | 111.4 |
| C9-C10-O11 | 112.1 |

### COc1c(O)ccc(CCO)c1C(/C=N\O)=N\O

| bond | length (Å) |
| --- | --- |
| C1-O2 | 1.431 |
| O2-C3 | 1.379 |
| C3:C4 | 1.390 |
| C4-O5 | 1.358 |
| C4:C6 | 1.387 |
| C6:C7 | 1.388 |
| C7:C8 | 1.397 |
| C8-C9 | 1.504 |
| C9-C10 | 1.526 |
| C10-O11 | 1.412 |
| C8:C12 | 1.399 |
| C12-C13 | 1.485 |
| C13-C14 | 1.470 |
| C14=N15 | 1.278 |
| N15-O16 | 1.402 |
| C13=N17 | 1.289 |
| N17-O18 | 1.389 |
| C12:C3 | 1.392 |

| angle | value (degrees) |
| --- | --- |
| C1-O2-C3 | 112.5 |
| O2-C3-C4 | 117.3 |
| O2-C3-C12 | 121.4 |
| C4-C3-C12 | 121.2 |
| C3-C4-O5 | 120.2 |
| C3-C4-C6 | 119.4 |
| O5-C4-C6 | 120.4 |
| C4-C6-C7 | 119.3 |
| C6-C7-C8 | 122.3 |
| C7-C8-C9 | 119.4 |
| C7-C8-C12 | 117.9 |
| C9-C8-C12 | 122.6 |
| C8-C9-C10 | 112.1 |
| C9-C10-O11 | 112.5 |

### COc1c(O)cccc1NS(=O)(=O)c1ccc(F)cc1

| bond | length (Å) |
| --- | --- |
| C1-O2 | 1.436 |
| O2-C3 | 1.380 |
| C3:C4 | 1.394 |
| C4-O5 | 1.358 |
| C4:C6 | 1.387 |
| C6:C7 | 1.390 |
| C7:C8 | 1.390 |
| C8:C9 | 1.393 |
| C9-N10 | 1.416 |
| N10-S11 | 1.646 |
| S11=O12 | 1.423 |
| S11=O13 | 1.424 |
| S11-C14 | 1.760 |
| C14:C15 | 1.392 |
| C15:C16 | 1.389 |
| C16:C17 | 1.385 |
| C17-F18 | 1.338 |
| C17:C19 | 1.385 |
| C19:C20 | 1.388 |
| C9:C3 | 1.394 |
| C20:C14 | 1.394 |

| angle | value (degrees) |
| --- | --- |
| C1-O2-C3 | 112.1 |
| O2-C3-C4 | 118.6 |
| O2-C3-C9 | 120.7 |
| C4-C3-C9 | 120.6 |
| C3-C4-O5 | 120.0 |
| C3-C4-C6 | 120.0 |
| O5-C4-C6 | 120.0 |
| C4-C6-C7 | 119.0 |
| C6-C7-C8 | 121.6 |
| C7-C8-C9 | 119.1 |
| C8-C9-N10 | 122.7 |
| C8-C9-C3 | 119.6 |
| N10-C9-C3 | 117.7 |
| C9-N10-S11 | 122.5 |

### COc1c(O)nc(CCO)c(NO)c1C(=O)[C@@H](NO)c1nnns1

| bond | length (Å) |
| --- | --- |
| C1-O2 | 1.436 |
| O2-C3 | 1.360 |
| C3:C4 | 1.405 |
| C4-O5 | 1.349 |
| C4:N6 | 1.314 |
| N6:C7 | 1.344 |
| C7-C8 | 1.497 |
| C8-C9 | 1.526 |
| C9-O10 | 1.428 |
| C7:C11 | 1.389 |
| C11-N12 | 1.427 |
| N12-O13 | 1.453 |
| C11:C14 | 1.405 |
| C14-C15 | 1.493 |
| C15=O16 | 1.208 |
| C15-C17 | 1.541 |
| C17-N18 | 1.451 |
| N18-O19 | 1.433 |
| C17-C20 | 1.497 |
| C20:N21 | 1.308 |
| N21:N22 | 1.357 |
| N22:N23 | 1.283 |
| N23:S24 | 1.666 |
| C14:C3 | 1.381 |
| S24:C20 | 1.693 |

| angle | value (degrees) |
| --- | --- |
| C1-O2-C3 | 115.9 |
| O2-C3-C4 | 124.0 |
| O2-C3-C14 | 119.1 |
| C4-C3-C14 | 116.8 |
| C3-C4-O5 | 118.8 |
| C3-C4-N6 | 123.3 |
| O5-C4-N6 | 117.9 |
| C4-N6-C7 | 119.9 |
| N6-C7-C8 | 116.4 |
| N6-C7-C11 | 121.3 |
| C8-C7-C11 | 122.2 |
| C7-C8-C9 | 110.5 |
| C8-C9-O10 | 111.1 |
| C7-C11-N12 | 118.9 |